**Effects of one substituent (computed, gas phase, 298.15 K, from a machine-learned potential, ±2 kJ/mol)**

Bond dissociation enthalpy:

substituent,molecule,product,bond dissociation enthalpy (kJ/mol)
cyclopropyl,CCCNc1cccc(C2CC2)c1,CCCNc1c[c]cc(C2CC2)c1 + [H],469.0
methylthio,CCCNc1cccc(SC)c1,CCCNc1c[c]cc(SC)c1 + [H],469.2
ethyl,CCCNc1cccc(CC)c1,CCCNc1c[c]cc(CC)c1 + [H],469.2
hydroxy,CCCNc1cccc(O)c1,CCCNc1c[c]cc(O)c1 + [H],470.3
bromo,CCCNc1cccc(Br)c1,CCCNc1c[c]cc(Br)c1 + [H],470.4
acetamido,CCCNc1cccc(NC(C)=O)c1,CCCNc1c[c]cc(NC(C)=O)c1 + [H],470.6
carbamoyl,CCCNc1cccc(C(N)=O)c1,CCCNc1c[c]cc(C(N)=O)c1 + [H],470.9
ethynyl,C#Cc1cccc(NCCC)c1,C#Cc1c[c]cc(NCCC)c1 + [H],471.1
methoxycarbonyl,CCCNc1cccc(C(=O)OC)c1,CCCNc1c[c]cc(C(=O)OC)c1 + [H],471.2
methylsulfonyl,CCCNc1cccc(S(C)(=O)=O)c1,CCCNc1c[c]cc(S(C)(=O)=O)c1 + [H],471.9
trifluoromethyl,CCCNc1cccc(C(F)(F)F)c1,CCCNc1c[c]cc(C(F)(F)F)c1 + [H],472.6
nitro,CCCNc1cccc([N+](=O)[O-])c1,CCCNc1c[c]cc([N+](=O)[O-])c1 + [H],473.3

Imine formation with methylamine with CN:

substituent,molecule,product,reaction enthalpy (kJ/mol)
methylsulfonyl,CS(=O)(=O)CC(=O)CC(=O)OO,CN=C(CC(=O)OO)CS(C)(=O)=O + O,-18.1
cyano,N#CCC(=O)CC(=O)OO,CN=C(CC#N)CC(=O)OO + O,-12.3
carbamoyl,NC(=O)CC(=O)CC(=O)OO,CN=C(CC(N)=O)CC(=O)OO + O,-11.6
H,CC(=O)CC(=O)OO,CN=C(C)CC(=O)OO + O,-8.1
hydroxymethyl,O=C(CCO)CC(=O)OO,CN=C(CCO)CC(=O)OO + O,-7.0
methoxycarbonyl,COC(=O)CC(=O)CC(=O)OO,CN=C(CC(=O)OC)CC(=O)OO + O,-6.5
isopropyl,CC(C)CC(=O)CC(=O)OO,CN=C(CC(=O)OO)CC(C)C + O,-3.2

Proton affinity:

substituent,molecule,product,proton affinity (kJ/mol)
nitro,O=C(NCCl)NC[N+](=O)[O-],O=[N+]([O-])CNC(=[OH+])NCCl,856.2
hydroxy,O=C(NCO)NCCl,OCNC(=[OH+])NCCl,879.2
carboxy,O=C(O)CNC(=O)NCCl,O=C(O)CNC(=[OH+])NCCl,880.2
methyl,CCNC(=O)NCCl,CCNC(=[OH+])NCCl,891.5
cyclopropyl,O=C(NCCl)NCC1CC1,[OH+]=C(NCCl)NCC1CC1,898.1
tert-butyl,CC(C)(C)CNC(=O)NCCl,CC(C)(C)CNC(=[OH+])NCCl,902.8
vinyl,C=CCNC(=O)NCCl,C=CCNC(=[OH+])NCCl,903.8
methoxycarbonyl,COC(=O)CNC(=O)NCCl,COC(=O)CNC(=[OH+])NCCl,908.8
phenyl,O=C(NCCl)NCc1ccccc1,[OH+]=C(NCCl)NCc1ccccc1,912.5
benzyl,O=C(NCCl)NCCc1ccccc1,[OH+]=C(NCCl)NCCc1ccccc1,921.0
carbamoyl,NC(=O)CNC(=O)NCCl,NC(=O)CNC(=[OH+])NCCl,928.9
hydroxymethyl,O=C(NCCl)NCCO,OCCNC(=[OH+])NCCl,931.2